# Bond lengths and angles, computed (gas phase, atoms numbered as in the SMILES, hydrogens last)

## CC(=O)[C@H]1CC[C@H](c2ccccc2)CC1

bond: length (Å)
C1-C2: 1.508
C2=O3: 1.212
C2-C4: 1.516
C4-C5: 1.523
C5-C6: 1.524
C6-C7: 1.531
C7-C8: 1.508
C8:C9: 1.394
C9:C10: 1.392
C10:C11: 1.389
C11:C12: 1.392
C12:C13: 1.389
C7-C14: 1.531
C14-C15: 1.524
C15-C4: 1.536
C13:C8: 1.397

angle: value (degrees)
C1-C2-O3: 121.6
C1-C2-C4: 116.6
O3-C2-C4: 121.8
C2-C4-C5: 112.3
C2-C4-C15: 108.9
C5-C4-C15: 110.1
C4-C5-C6: 111.1
C5-C6-C7: 111.5
C6-C7-C8: 112.3
C6-C7-C14: 110.1
C8-C7-C14: 111.7
C7-C8-C9: 120.7
C7-C8-C13: 121.1
C9-C8-C13: 118.3

## CC(=O)C[C@H]1CC[C@@H](B(O)O)CC1

bond: length (Å)
C1-C2: 1.510
C2=O3: 1.212
C2-C4: 1.511
C4-C5: 1.530
C5-C6: 1.527
C6-C7: 1.525
C7-C8: 1.533
C8-B9: 1.583
B9-O10: 1.369
B9-O11: 1.363
C8-C12: 1.533
C12-C13: 1.526
C13-C5: 1.528

angle: value (degrees)
C1-C2-O3: 121.2
C1-C2-C4: 117.1
O3-C2-C4: 121.8
C2-C4-C5: 113.3
C4-C5-C6: 110.7
C4-C5-C13: 111.4
C6-C5-C13: 110.2
C5-C6-C7: 111.8
C6-C7-C8: 111.2
C7-C8-B9: 112.6
C7-C8-C12: 109.6
B9-C8-C12: 113.9
C8-B9-O10: 124.0
C8-B9-O11: 119.0

## CC(=O)C[C@H]1CC[C@H](B(O)O)CC1

bond: length (Å)
C1-C2: 1.507
C2=O3: 1.211
C2-C4: 1.515
C4-C5: 1.519
C5-C6: 1.526
C6-C7: 1.525
C7-C8: 1.530
C8-B9: 1.578
B9-O10: 1.369
B9-O11: 1.363
C8-C12: 1.535
C12-C13: 1.524
C13-C5: 1.527

angle: value (degrees)
C1-C2-O3: 121.8
C1-C2-C4: 116.0
O3-C2-C4: 122.2
C2-C4-C5: 114.7
C4-C5-C6: 110.6
C4-C5-C13: 111.3
C6-C5-C13: 110.1
C5-C6-C7: 111.9
C6-C7-C8: 111.9
C7-C8-B9: 114.1
C7-C8-C12: 110.0
B9-C8-C12: 111.6
C8-B9-O10: 124.1
C8-B9-O11: 118.6

## CC(=O)C[C@H]1CC[C@@H](Br)CC1

bond: length (Å)
C1-C2: 1.507
C2=O3: 1.212
C2-C4: 1.515
C4-C5: 1.520
C5-C6: 1.528
C6-C7: 1.524
C7-C8: 1.518
C8-Br9: 1.971
C8-C10: 1.519
C10-C11: 1.524
C11-C5: 1.527

angle: value (degrees)
C1-C2-O3: 121.8
C1-C2-C4: 116.0
O3-C2-C4: 122.2
C2-C4-C5: 114.7
C4-C5-C6: 111.3
C4-C5-C11: 110.6
C6-C5-C11: 110.2
C5-C6-C7: 111.5
C6-C7-C8: 112.6
C7-C8-Br9: 109.8
C7-C8-C10: 112.0
Br9-C8-C10: 109.8
C8-C10-C11: 112.5
C10-C11-C5: 111.7